Isomers (calculated, isolated molecules, 298.15 K, machine-learned potential, ±0.2 kcal/mol):

C7H15NO2S:

isomer	ΔH relative to the lowest isomer listed (kcal/mol)
CS(=O)(=O)[C@@H]1CC[C@@H](N)CC1	0.0
CS(=O)(=O)[C@@H]1CC[C@H](N)CC1	0.3

C11H11F3S:

isomer	ΔH relative to the lowest isomer listed (kcal/mol)
CS/C=C\Cc1ccc(C(F)(F)F)cc1	0.0
CS/C=C/Cc1ccc(C(F)(F)F)cc1	0.6